Conformers of Cc1c(C#N)ccc(CN)c1/C=N/O/C=N/[C@@H]1CCCN1 (computed, gas phase, atoms numbered as in the SMILES, hydrogens last, machine-learned potential, ±0.1 kcal/mol)

conformer: shape | relative energy (kcal/mol)
1: C7-C8-C9-N10 95°; C8-C9-N10-H29 73°; C8-C11-C12-N13 34°; C12-N13-O14-C15 178°; N13-O14-C15-N16 -1°; hydrogen bond N10-H···N13 2.27 Å | 0.00
2: C7-C8-C9-N10 91°; C8-C9-N10-H29 83°; C8-C11-C12-N13 37°; C12-N13-O14-C15 175°; N13-O14-C15-N16 -5°; hydrogen bond N10-H···N13 2.27 Å | 0.75
3: C7-C8-C9-N10 95°; C8-C9-N10-H29 61°; C8-C11-C12-N13 33°; C12-N13-O14-C15 179°; N13-O14-C15-N16 177° | 0.81
4: C7-C8-C9-N10 87°; C8-C9-N10-H29 72°; C8-C11-C12-N13 40°; C12-N13-O14-C15 -179°; N13-O14-C15-N16 178° | 1.80
5: C7-C8-C9-N10 109°; C8-C9-N10-H29 -60°; C8-C11-C12-N13 -147°; C12-N13-O14-C15 149°; N13-O14-C15-N16 -14° | 2.20